# Bond lengths and angles of N#C[C@@H]1NC(=O)[C@@H]1c1ccco1, computed (gas phase, atoms numbered as in the SMILES, hydrogens last)

bond	length (Å)
N1#C2	1.156
C2-C3	1.464
C3-N4	1.457
N4-C5	1.372
C5=O6	1.196
C5-C7	1.544
C7-C8	1.473
C8:C9	1.356
C9:C10	1.432
C10:C11	1.354
C11:O12	1.361
C7-C3	1.572
O12:C8	1.363
C3-H13	1.088
N4-H14	1.007
C7-H15	1.089
C9-H16	1.076
C10-H17	1.075
C11-H18	1.074

angle	value (degrees)
N1-C2-C3	179.1
C2-C3-N4	114.6
C2-C3-C7	115.4
N4-C3-C7	87.3
C3-N4-C5	96.0
N4-C5-O6	133.0
N4-C5-C7	91.5
O6-C5-C7	135.5
C5-C7-C8	115.0
C5-C7-C3	84.9
C8-C7-C3	118.2
C7-C8-C9	133.0
C7-C8-O12	116.3
C9-C8-O12	110.7